Calculated positions (bohr), relaxed molecules. Atoms in no particular order

H1: at (-0.449, 2.764, 4.301)
C2: at (0.310, -2.122, 2.874)
N3: at (-0.534, 1.444, 5.682)
H4: at (5.290, -4.069, -2.047)
N5: at (-0.267, 1.436, 0.060)
O6: at (2.610, -1.552, -1.125)
H7: at (5.259, -3.288, 1.209)
H8: at (-2.039, -2.152, 6.131)
C9: at (0.869, -0.621, 0.529)
H10: at (-4.851, 1.383, -6.158)
C11: at (4.086, -3.690, -0.433)
C12: at (-1.606, -0.852, 4.593)
H13: at (-1.693, 2.125, 7.039)
O14: at (-1.307, 3.219, -6.632)
H15: at (2.911, -5.335, -0.061)
H16: at (-0.595, -0.321, -4.906)
H17: at (2.392, 2.693, -2.666)
H18: at (2.056, -2.414, 3.933)
C19: at (0.368, 2.756, -2.275)
C20: at (-3.520, 2.600, -5.197)
H21: at (-0.382, -3.985, 2.307)
H22: at (-4.317, 4.156, -4.136)
C23: at (-1.045, 1.629, -4.467)
H24: at (-0.202, 4.723, -2.085)
H25: at (-3.345, -0.524, 3.526)

Bonds of each atom but hydrogen, with their lengths:
C2: C9 2.840, C12 2.870, H18 2.063, H21 2.067
N3: H1 1.912, C12 2.758, H13 1.910
N5: C9 2.396, C19 2.756
O6: C9 2.576, C11 2.689
C9: C2 2.840, N5 2.396, O6 2.576
C11: H4 2.049, O6 2.689, H7 2.058, H15 2.055
C12: C2 2.870, N3 2.758, H8 2.060, H25 2.066
O14: C20 2.709, C23 2.699
C19: N5 2.756, H17 2.062, C23 2.841, H24 2.057
C20: H10 2.044, O14 2.709, H22 2.045, C23 2.757
C23: O14 2.699, H16 2.049, C19 2.841, C20 2.757

Double bond: N5=C9

C9=N5 Z: O6 and C19 on the same side

SMILES: CO/C(CCN)=N\C[C@H]1CO1

Atoms in the order of the SMILES: C11, O6, C9, C2, C12, N3, N5, C19, C23, C20, O14

---

H1: at (-1.516, -4.021, -0.188)
C2: at (-0.739, 1.669, -0.973)
Cl3: at (4.684, -1.312, 1.339)
H4: at (0.742, -2.547, -2.190)
N5: at (-1.127, -0.195, 0.476)
C6: at (-1.706, 4.225, -0.283)
H7: at (1.332, -3.236, 3.509)
Cl8: at (-3.605, 5.434, -2.803)
C9: at (2.010, -3.357, 1.576)
H10: at (2.680, -5.254, 1.182)
C11: at (-0.033, -2.590, -0.273)
H12: at (-2.861, 4.122, 1.404)
H13: at (-0.163, 5.555, -0.024)
H14: at (0.298, 1.510, -2.752)

Bonds of each atom but hydrogen, with their lengths:
C2: N5 2.393, C6 2.819, H14 2.065
Cl3: C9 3.375
N5: C2 2.393, C11 2.737
C6: C2 2.819, Cl8 3.379, H12 2.047, H13 2.053
Cl8: C6 3.379
C9: Cl3 3.375, H7 2.052, H10 2.050, C11 2.860
C11: H1 2.063, H4 2.068, N5 2.737, C9 2.860

Double bond: C2=N5

C2=N5 E: C6 and C11 on opposite sides

SMILES: ClC/C=N/CCCl

Atoms in the order of the SMILES: Cl8, C6, C2, N5, C11, C9, Cl3